Bond strengths, calculated (isolated molecules, 298.15 K, from a machine-learned potential, ±0.6 kcal/mol):

CN(C)CN(Cc1ccnnc1)C1CCCN1:

bond,radicals formed,bond dissociation enthalpy (kcal/mol)
C-H,CN(C)CN(Cc1[c]cnnc1)C1CCCN1 + [H],111.4
C-H,CN(C)CN(Cc1[c]nncc1)C1CCCN1 + [H],108.8
C-H,CN(C)CN(Cc1c[c]nnc1)C1CCCN1 + [H],108.4
C-H,CN(C)CN(Cc1ccnnc1)C1C[CH]CN1 + [H],97.7
C-H,CN(C)CN(Cc1ccnnc1)C1[CH]CCN1 + [H],97.3
C-C,[CH2]N(CN(C)C)C1CCCN1 + [c]1ccnnc1,96.2
C-H,[CH2]N(C)CN(Cc1ccnnc1)C1CCCN1 + [H],93.4
N-H,CN(C)CN(Cc1ccnnc1)C1CCC[N]1 + [H],92.9
C-H,CN(C)CN(Cc1ccnnc1)C1CC[CH]N1 + [H],91.7
C-H,CN(C)[CH]N(Cc1ccnnc1)C1CCCN1 + [H],91.7
C-H,CN(C)CN(Cc1ccnnc1)[C]1CCCN1 + [H],89.7
C-H,CN(C)CN([CH]c1ccnnc1)C1CCCN1 + [H],82.5
C-N,[CH3] + C[N]CN(Cc1ccnnc1)C1CCCN1,78.5
C-N,CN(C)C[N]Cc1ccnnc1 + [CH]1CCCN1,75.7
C-N,C[N]C + [CH2]N(Cc1ccnnc1)C1CCCN1,74.3
C-N,[CH2]N(C)C + c1cc(C[N]C2CCCN2)cnn1,73.6
C-N,CN(C)C[N]C1CCCN1 + [CH2]c1ccnnc1,68.2

C1CC(C2CC2)CO1:

bond,radicals formed,bond dissociation enthalpy (kcal/mol)
C-H,[CH]1CC1C1CCOC1 + [H],108.8
C-H,C1CC([C]2CC2)CO1 + [H],106.2
C-H,[CH]1COCC1C1CC1 + [H],98.1
C-C,[CH]1CCOC1 + [CH]1CC1,96.5
C-H,C1C[C](C2CC2)CO1 + [H],94.9
C-H,[CH]1CC(C2CC2)CO1 + [H],93.3
C-H,[CH]1OCCC1C1CC1 + [H],93.2

COC(=O)CC=NCC(C)=O:

bond,radicals formed,bond dissociation enthalpy (kcal/mol)
C-O,C[O] + CC(=O)CN=CC[C]=O,100.7
C-H,[CH2]OC(=O)CC=NCC(C)=O + [H],99.8
C-H,COC(=O)C[C]=NCC(C)=O + [H],98.4
C-H,[CH2]C(=O)CN=CCC(=O)OC + [H],95.9
C-O,[CH3] + CC(=O)CN=CCC([O])=O,89.0
C-C,[CH2]C(=O)OC + [CH]=NCC(C)=O,86.5
C-H,COC(=O)[CH]C=NCC(C)=O + [H],85.9
C-C,COC(=O)CC=NC[C]=O + [CH3],85.4
C-H,COC(=O)CC=N[CH]C(C)=O + [H],81.7
C-C,CO[C]=O + [CH2]C=NCC(C)=O,81.4
C-C,[CH2]N=CCC(=O)OC + C[C]=O,71.1
C-N,COC(=O)CC=[N] + [CH2]C(C)=O,69.3

CCOCCc1ccccc1OC(F)(F)F:

bond,radicals formed,bond dissociation enthalpy (kcal/mol)
C-F,CCOCCc1ccccc1O[C](F)F + [F],126.8
C-H,CCOCCc1ccc[c]c1OC(F)(F)F + [H],113.6
C-H,CCOCCc1[c]cccc1OC(F)(F)F + [H],112.8
C-H,CCOCCc1cc[c]cc1OC(F)(F)F + [H],112.7
C-H,CCOCCc1c[c]ccc1OC(F)(F)F + [H],112.6
C-O,CCOCCc1[c]cccc1 + [O]C(F)(F)F,110.5
C-C,[CH2]COCC + FC(F)(F)Oc1[c]cccc1,105.4
C-H,[CH2]COCCc1ccccc1OC(F)(F)F + [H],102.6
C-H,CCO[CH]Cc1ccccc1OC(F)(F)F + [H],95.3
C-H,C[CH]OCCc1ccccc1OC(F)(F)F + [H],94.7
C-H,CCOC[CH]c1ccccc1OC(F)(F)F + [H],90.0
C-C,[CH3] + [CH2]OCCc1ccccc1OC(F)(F)F,87.0
C-O,CC[O] + [CH2]Cc1ccccc1OC(F)(F)F,86.9
C-O,[CH2]C + [O]CCc1ccccc1OC(F)(F)F,85.8
C-O,CCOCCc1ccccc1[O] + F[C](F)F,79.3
C-C,[CH2]OCC + [CH2]c1ccccc1OC(F)(F)F,74.9